Calculated conformers (gas phase, atoms numbered as in the SMILES, hydrogens last, machine-learned potential, ±0.1 kcal/mol):

CCc1onnc1S(=O)(=O)[C@H]1C[C@@H](B(O)O)O1:

| conformer | shape | relative energy (kcal/mol) |
| --- | --- | --- |
| 1 | C1-C2-C3-O4 86°; N6-C7-S8-O9 -170°; C7-S8-C11-C12 -53°; C12-C13-B14-O15 -66°; C13-B14-O15-H27 178°; hydrogen bond O16-H···O17 2.22 Å | 0.00 |
| 2 | C1-C2-C3-O4 84°; N6-C7-S8-O9 -162°; C7-S8-C11-C12 -164°; C12-C13-B14-O15 68°; C13-B14-O15-H27 -4°; hydrogen bond O15-H···O10 1.95 Å | 0.03 |
| 3 | C1-C2-C3-O4 88°; N6-C7-S8-O9 -164°; C7-S8-C11-C12 -57°; C12-C13-B14-O15 117°; C13-B14-O15-H27 -178° | 3.69 |
| 4 | C1-C2-C3-O4 -72°; N6-C7-S8-O9 -153°; C7-S8-C11-C12 -154°; C12-C13-B14-O15 -48°; C13-B14-O15-H27 -179° | 6.82 |
| 5 | C1-C2-C3-O4 -66°; N6-C7-S8-O9 -179°; C7-S8-C11-C12 69°; C12-C13-B14-O15 143°; C13-B14-O15-H27 -176° | 8.04 |

CCc1sccc1NC(C)=O:

| conformer | shape | relative energy (kcal/mol) |
| --- | --- | --- |
| 1 | C1-C2-C3-S4 -97°; C6-C7-N8-C9 -6°; C7-N8-C9-C10 -177° | 0.00 |
| 2 | C1-C2-C3-S4 -68°; C6-C7-N8-C9 122°; C7-N8-C9-C10 -175° | 0.38 |
| 3 | C1-C2-C3-S4 -33°; C6-C7-N8-C9 -122°; C7-N8-C9-C10 175° | 0.62 |
| 4 | C1-C2-C3-S4 50°; C6-C7-N8-C9 103°; C7-N8-C9-C10 3° | 1.03 |
| 5 | C1-C2-C3-S4 81°; C6-C7-N8-C9 76°; C7-N8-C9-C10 1° | 1.20 |

CCc1snc(CNC(=O)c2ccncc2)c1OC(F)(F)F:

| conformer | shape | relative energy (kcal/mol) |
| --- | --- | --- |
| 1 | C1-C2-C3-S4 -68°; N5-C6-C7-N8 -4°; C6-C7-N8-C9 -174°; C7-N8-C9-O10 -1°; N8-C9-C11-C12 17° | 0.00 |
| 2 | C1-C2-C3-S4 -104°; N5-C6-C7-N8 11°; C6-C7-N8-C9 -178°; C7-N8-C9-O10 -4°; N8-C9-C11-C12 -166° | 0.26 |
| 3 | C1-C2-C3-S4 -68°; N5-C6-C7-N8 -25°; C6-C7-N8-C9 -96°; C7-N8-C9-O10 -10°; N8-C9-C11-C12 -161° | 0.98 |
| 4 | C1-C2-C3-S4 101°; N5-C6-C7-N8 -29°; C6-C7-N8-C9 -88°; C7-N8-C9-O10 -10°; N8-C9-C11-C12 18° | 1.10 |

CCn1c(C)nnc1N(CN)C(=O)OC:

| conformer | shape | relative energy (kcal/mol) |
| --- | --- | --- |
| 1 | C1-C2-N3-C4 71°; N7-C8-N9-C10 47°; C8-N9-C10-N11 -79°; N9-C10-N11-H26 -65°; C8-N9-C12-O13 163° | 0.00 |
| 2 | C1-C2-N3-C4 -73°; N7-C8-N9-C10 -34°; C8-N9-C10-N11 -53°; N9-C10-N11-H26 65°; C8-N9-C12-O13 13° | 1.95 |
| 3 | C1-C2-N3-C4 97°; N7-C8-N9-C10 -35°; C8-N9-C10-N11 -52°; N9-C10-N11-H26 -58°; C8-N9-C12-O13 13° | 2.15 |
| 4 | C1-C2-N3-C4 106°; N7-C8-N9-C10 -42°; C8-N9-C10-N11 -113°; N9-C10-N11-H26 -60°; C8-N9-C12-O13 5° | 2.54 |
| 5 | C1-C2-N3-C4 -70°; N7-C8-N9-C10 -42°; C8-N9-C10-N11 -52°; N9-C10-N11-H26 65°; C8-N9-C12-O13 -168° | 2.62 |

CCn1c(/C=N/O)cc(F)c1Nc1nnsn1:

| conformer | shape | relative energy (kcal/mol) |
| --- | --- | --- |
| 1 | C1-C2-N3-C4 -83°; N3-C4-C5-N6 4°; C5-N6-O7-H24 -180°; C9-C11-N12-C13 -93°; C11-N12-C13-N14 164° | 0.00 |
| 2 | C1-C2-N3-C4 -86°; N3-C4-C5-N6 5°; C5-N6-O7-H24 -180°; C9-C11-N12-C13 -90°; C11-N12-C13-N14 -22° | 0.71 |
| 3 | C1-C2-N3-C4 -82°; N3-C4-C5-N6 174°; C5-N6-O7-H24 179°; C9-C11-N12-C13 -97°; C11-N12-C13-N14 163° | 1.99 |

CCn1c(O)cnc1[C@H](S)C[C@H]1CCC[C@@H]2CCC[C@H]2C1:

| conformer | shape | relative energy (kcal/mol) |
| --- | --- | --- |
| 1 | C1-C2-N3-C4 -78°; N3-C4-O5-H27 -174°; N7-C8-C9-S10 -116°; C8-C9-S10-H30 54°; C8-C9-C11-C12 -51° | 0.00 |
| 2 | C1-C2-N3-C4 -83°; N3-C4-O5-H27 -176°; N7-C8-C9-S10 85°; C8-C9-S10-H30 -54°; C8-C9-C11-C12 -59° | 0.10 |
| 3 | C1-C2-N3-C4 -75°; N3-C4-O5-H27 -173°; N7-C8-C9-S10 -117°; C8-C9-S10-H30 49°; C8-C9-C11-C12 -70° | 1.74 |
| 4 | C1-C2-N3-C4 -72°; N3-C4-O5-H27 -174°; N7-C8-C9-S10 102°; C8-C9-S10-H30 -56°; C8-C9-C11-C12 -180° | 1.89 |
| 5 | C1-C2-N3-C4 -77°; N3-C4-O5-H27 -174°; N7-C8-C9-S10 -114°; C8-C9-S10-H30 45°; C8-C9-C11-C12 -178° | 1.91 |